Acidities, computed (isolated molecules, 298.15 K, machine-learned potential, ±3 kJ/mol)

**CC(=O)OCOc1cccc(-c2ccccc2)c1**

| ion formed | atom | deprotonation enthalpy (kJ/mol) |
| --- | --- | --- |
| [CH2-]C(=O)OCOc1cccc(-c2ccccc2)c1 | C | 1515.0 |

**CC(=O)OCOc1cccc(C(=O)O)c1**

| ion formed | atom | deprotonation enthalpy (kJ/mol) |
| --- | --- | --- |
| CC(=O)OCOc1cccc(C(=O)[O-])c1 | O | 1410.6 |
| [CH2-]C(=O)OCOc1cccc(C(=O)O)c1 | C | 1498.4 |

**CC(=O)OCOc1cccc(C(C)=O)c1**

| ion formed | atom | deprotonation enthalpy (kJ/mol) |
| --- | --- | --- |
| [CH2-]C(=O)c1cccc(OCOC(C)=O)c1 | C | 1494.6 |
| [CH2-]C(=O)OCOc1cccc(C(C)=O)c1 | C | 1498.6 |

**CC(=O)OCOc1cccc(C(F)(F)F)c1**

| ion formed | atom | deprotonation enthalpy (kJ/mol) |
| --- | --- | --- |
| [CH2-]C(=O)OCOc1cccc(C(F)(F)F)c1 | C | 1491.9 |

**CC(=O)OCOc1cccc(C2CC2)c1**

| ion formed | atom | deprotonation enthalpy (kJ/mol) |
| --- | --- | --- |
| [CH2-]C(=O)OCOc1cccc(C2CC2)c1 | C | 1517.6 |

**CC(=O)OCOc1cccc(Cl)c1**

| ion formed | atom | deprotonation enthalpy (kJ/mol) |
| --- | --- | --- |
| [CH2-]C(=O)OCOc1cccc(Cl)c1 | C | 1499.4 |

**CC(=O)OCOc1cccc(N)c1**

| ion formed | atom | deprotonation enthalpy (kJ/mol) |
| --- | --- | --- |
| [CH2-]C(=O)OCOc1cccc(N)c1 | C | 1508.3 |
| CC(=O)OCOc1cccc([NH-])c1 | N | 1518.4 |

**CC(=O)OCOc1cccc(O)c1**

| ion formed | atom | deprotonation enthalpy (kJ/mol) |
| --- | --- | --- |
| CC(=O)OCOc1cccc([O-])c1 | O | 1441.6 |
| [CH2-]C(=O)OCOc1cccc(O)c1 | C | 1496.6 |

**CC(=O)OCOc1cccc(S)c1**

| ion formed | atom | deprotonation enthalpy (kJ/mol) |
| --- | --- | --- |
| CC(=O)OCOc1cccc([S-])c1 | S | 1406.4 |
| [CH2-]C(=O)OCOc1cccc(S)c1 | C | 1496.3 |

**CC(=O)OCOc1cccc([N+](=O)[O-])c1**

| ion formed | atom | deprotonation enthalpy (kJ/mol) |
| --- | --- | --- |
| [CH2-]C(=O)OCOc1cccc([N+](=O)[O-])c1 | C | 1481.9 |

**CC(=O)Oc1cccc(OCC(=O)O)c1**

| ion formed | atom | deprotonation enthalpy (kJ/mol) |
| --- | --- | --- |
| CC(=O)Oc1cccc(OCC(=O)[O-])c1 | O | 1396.0 |
| [CH2-]C(=O)Oc1cccc(OCC(=O)O)c1 | C | 1483.6 |
| CC(=O)Oc1cccc(O[CH-]C(=O)O)c1 | C | 1499.1 |

**CC(=O)Oc1cccc(OCC(C)C)c1**

| ion formed | atom | deprotonation enthalpy (kJ/mol) |
| --- | --- | --- |
| [CH2-]C(=O)Oc1cccc(OCC(C)C)c1 | C | 1509.5 |